Enthalpies of isomers of C4H7BrS, calculated (isolated molecules, 298.15 K, from a machine-learned potential, ±0.16 kcal/mol)

isomer: enthalpy above the lowest of these (kcal/mol)
CS/C(C)=C/Br: 0.0
CS/C(C)=C\Br: 2.0